# Enthalpies of isomers of C9H14O (computed, gas phase, 298.15 K, ±0.8 kJ/mol)

isomer	ΔH relative to the lowest isomer listed (kJ/mol)
C#CC/C=C\OCC(C)C	3.1
C#CC/C=C/OCC(C)C	0.0